# Reaction thermochemistry, computed (isolated molecules, 298.15 K, ±2 to 4 kJ/mol)

| reaction | type | ΔH (kJ/mol) | ΔG (kJ/mol) |
| --- | --- | --- | --- |
| CCN=C=N + CCO (ethanol) -> N=C=NCCCO + C (methane) | reverse of the exchange of groups with methane | -15.5 | -4.5 |
| N=C=NC(Cl)CCO + Cl (hydrogen chloride) -> N=C=NCCCO + ClCl (chlorine) | reverse of the chlorination of a saturated carbon | 128.4 | 127.9 |
| N=C=NCCC(O)Cl + Cl (hydrogen chloride) -> N=C=NCCCO + ClCl (chlorine) | reverse of the chlorination of a saturated carbon | 141.6 | 140.6 |
| CCCO (1-propanol) + CN=C=N -> N=C=NCCCO + C (methane) | reverse of the exchange of groups with methane | -24.0 | -12.0 |
| CC(C)C1C(=O)CCC(C2CC2)C1Cl + Cl (hydrogen chloride) -> CC(C)C1CC(C2CC2)CCC1=O + ClCl (chlorine) | reverse of the chlorination of a saturated carbon | 126.0 | 122.8 |
| CC(C)C1CC(C2CC2)CCC1O -> CC(C)C1CC(C2CC2)CCC1=O + [H][H] (hydrogen) | reverse of the hydrogenation of the C=O bond | 54.3 | 17.0 |
| CC1CC(C2CC2)CCC1=O + CCC (propane) -> CC(C)C1CC(C2CC2)CCC1=O + C (methane) | reverse of the exchange of groups with methane | -12.0 | -2.9 |
| CCCC1CCC(=O)C(C(C)C)C1 -> CC(C)C1CC(C2CC2)CCC1=O + [H][H] (hydrogen) | reverse of the opening of the three-membered ring with hydrogen | 147.6 | 115.8 |
| CCC(CN)CO + CCl (chloromethane) -> NCC(CO)CCCl + C (methane) | reverse of the exchange of groups with methane | -20.8 | -13.7 |
| CC(CO)CCCl + CN (methylamine) -> NCC(CO)CCCl + C (methane) | reverse of the exchange of groups with methane | -27.8 | -14.6 |
| C=CC(CN)CO + Cl (hydrogen chloride) -> NCC(CO)CCCl | reverse of the loss of hydrogen chloride | -60.6 | -12.7 |
| NCC(CO)C(Cl)CCl + Cl (hydrogen chloride) -> NCC(CO)CCCl + ClCl (chlorine) | reverse of the chlorination of a saturated carbon | 123.4 | 121.5 |
| O=C(NC(Cl)C(=O)O)OCS + Cl (hydrogen chloride) -> O=C(O)CNC(=O)OCS + ClCl (chlorine) | reverse of the chlorination of a saturated carbon | 105.4 | 101.7 |
| COC(=O)CNC(=O)OCS + O (water) -> O=C(O)CNC(=O)OCS + CO (methanol) | reverse of the esterification with methanol | 22.1 | 16.8 |
| NCC(=O)O (glycine) + O=C(O)OCS -> O=C(O)CNC(=O)OCS + O (water) | reverse of the hydrolysis of the C(=O)-N bond | -34.1 | -28.0 |
| CNC(=O)CNC(=O)OCS + O (water) -> O=C(O)CNC(=O)OCS + CN (methylamine) | reverse of the condensation of the acid with methylamine | 27.1 | 23.0 |
| CC(=O)Nc1cc2ccccc2cc1[N+](=O)[O-] + O (water) -> CC(=O)Nc1ccc2ccccc2c1 + O[N+](=O)[O-] (nitric acid) | reverse of the nitration of the aromatic ring with nitric acid | 124.4 | 116.8 |
| CC(=O)Nc1cc2ccccc2cc1Cl + Cl (hydrogen chloride) -> CC(=O)Nc1ccc2ccccc2c1 + ClCl (chlorine) | reverse of the chlorination of the aromatic ring | 126.3 | 123.6 |
| CC(=O)Nc1ccc2cc([N+](=O)[O-])ccc2c1 + O (water) -> CC(=O)Nc1ccc2ccccc2c1 + O[N+](=O)[O-] (nitric acid) | reverse of the nitration of the aromatic ring with nitric acid | 130.8 | 124.4 |
| CC (ethane) + O=CNc1ccc2ccccc2c1 -> CC(=O)Nc1ccc2ccccc2c1 + C (methane) | reverse of the exchange of groups with methane | -36.0 | -35.6 |
| CCC[N+](=O)[O-] + CCNC(C)=O -> CC(=O)NCC(C)C[N+](=O)[O-] + C (methane) | reverse of the exchange of groups with methane | -24.9 | -11.1 |
| CC(=O)O (acetic acid) + CC(CN)C[N+](=O)[O-] -> CC(=O)NCC(C)C[N+](=O)[O-] + O (water) | reverse of the hydrolysis of the C(=O)-N bond | -27.7 | -22.2 |
| CC(=O)NCC(C)CN + 2 O (water) -> CC(=O)NCC(C)C[N+](=O)[O-] + 3 [H][H] (hydrogen) | reverse of the reduction of the nitro group with hydrogen | 429.7 | 414.5 |
| CC(=O)NCC(CCl)C[N+](=O)[O-] + Cl (hydrogen chloride) -> CC(=O)NCC(C)C[N+](=O)[O-] + ClCl (chlorine) | reverse of the chlorination of a saturated carbon | 116.9 | 114.1 |
| O=[N+]([O-])c1nc(OC(F)(F)F)c[nH]1 + O (water) -> FC(F)(F)Oc1c[nH]cn1 + O[N+](=O)[O-] (nitric acid) | reverse of the nitration of the aromatic ring with nitric acid | 103.3 | 96.7 |
| FC(F)(F)Oc1c[nH]c(Cl)n1 + Cl (hydrogen chloride) -> FC(F)(F)Oc1c[nH]cn1 + ClCl (chlorine) | reverse of the chlorination of the aromatic ring | 110.3 | 107.9 |
| FC(F)(F)Oc1nc[nH]c1Cl + Cl (hydrogen chloride) -> FC(F)(F)Oc1c[nH]cn1 + ClCl (chlorine) | reverse of the chlorination of the aromatic ring | 103.2 | 101.4 |
| O=[N+]([O-])c1[nH]cnc1OC(F)(F)F + O (water) -> FC(F)(F)Oc1c[nH]cn1 + O[N+](=O)[O-] (nitric acid) | reverse of the nitration of the aromatic ring with nitric acid | 104.0 | 97.3 |
| FC(F)(Cl)c1nnsn1 + Cl (hydrogen chloride) -> FC(F)c1nnsn1 + ClCl (chlorine) | reverse of the chlorination of a saturated carbon | 112.7 | 108.8 |
| OCC(O)C1CCC(OC(F)(F)F)CC1 -> FC(F)(F)OC1CCC(C2CO2)CC1 + O (water) | reverse of the opening of the epoxide with water | 82.5 | 38.5 |
| FC(F)(F)OC1CCC(C2CO2)C(Cl)C1 + Cl (hydrogen chloride) -> FC(F)(F)OC1CCC(C2CO2)CC1 + ClCl (chlorine) | reverse of the chlorination of a saturated carbon | 130.6 | 129.3 |
| Nc1cccc(S)c1 + O=C(O)CCl -> O=C(CCl)Nc1cccc(S)c1 + O (water) | reverse of the hydrolysis of the C(=O)-N bond | -24.8 | -15.8 |
| O=C(CO)Nc1cccc(S)c1 + Cl (hydrogen chloride) -> O=C(CCl)Nc1cccc(S)c1 + O (water) | reverse of the exchange of chlorine for hydroxyl | -16.6 | -16.3 |
| O=C(CCl)Nc1cccc(S)c1Cl + Cl (hydrogen chloride) -> O=C(CCl)Nc1cccc(S)c1 + ClCl (chlorine) | reverse of the chlorination of the aromatic ring | 120.4 | 118.3 |
| O=C(CCl)Nc1cccc(S)c1[N+](=O)[O-] + O (water) -> O=C(CCl)Nc1cccc(S)c1 + O[N+](=O)[O-] (nitric acid) | reverse of the nitration of the aromatic ring with nitric acid | 104.1 | 95.0 |
| COC(O)(CF)Cc1ccc(C(F)(F)F)cc1Cl + Cl (hydrogen chloride) -> COC(O)(CF)Cc1ccc(C(F)(F)F)cc1 + ClCl (chlorine) | reverse of the chlorination of the aromatic ring | 117.7 | 113.6 |
| COC(O)(CF)Cc1ccc(C(F)(F)F)c(Cl)c1 + Cl (hydrogen chloride) -> COC(O)(CF)Cc1ccc(C(F)(F)F)cc1 + ClCl (chlorine) | reverse of the chlorination of the aromatic ring | 105.7 | 102.0 |
| COC(O)(CF)Cc1ccc(C(F)(F)F)c([N+](=O)[O-])c1 + O (water) -> COC(O)(CF)Cc1ccc(C(F)(F)F)cc1 + O[N+](=O)[O-] (nitric acid) | reverse of the nitration of the aromatic ring with nitric acid | 91.9 | 84.1 |
| OC(CF)(Cc1ccc(C(F)(F)F)cc1)OCCl + Cl (hydrogen chloride) -> COC(O)(CF)Cc1ccc(C(F)(F)F)cc1 + ClCl (chlorine) | reverse of the chlorination of a saturated carbon | 129.1 | 124.5 |
| NCNC(=O)Nc1ccc(N)cc1Cl + Cl (hydrogen chloride) -> NCNC(=O)Nc1ccc(N)cc1 + ClCl (chlorine) | reverse of the chlorination of the aromatic ring | 123.8 | 117.8 |
| NCNC(=O)Nc1ccc(N)c(Cl)c1 + Cl (hydrogen chloride) -> NCNC(=O)Nc1ccc(N)cc1 + ClCl (chlorine) | reverse of the chlorination of the aromatic ring | 125.5 | 119.1 |
| NCN + Nc1ccc(NC(=O)O)cc1 -> NCNC(=O)Nc1ccc(N)cc1 + O (water) | reverse of the hydrolysis of the C(=O)-N bond | -19.2 | -15.4 |
| NCNC(=O)Nc1ccc(N)c([N+](=O)[O-])c1 + O (water) -> NCNC(=O)Nc1ccc(N)cc1 + O[N+](=O)[O-] (nitric acid) | reverse of the nitration of the aromatic ring with nitric acid | 135.7 | 124.8 |